**Bond dissociation enthalpy by substituent (calculated, gas phase, 298.15 K, ±0.6 kcal/mol)**

substituent,molecule,product,bond dissociation enthalpy (kcal/mol)
tert-butyl,CSc1c[nH]c2cc(C(C)(C)C)ccc12,CSC1=C[N]c2cc(C(C)(C)C)ccc21 + [H],85.2
hydroxymethyl,CSc1c[nH]c2cc(CO)ccc12,CSC1=C[N]c2cc(CO)ccc21 + [H],85.3
benzyl,CSc1c[nH]c2cc(Cc3ccccc3)ccc12,CSC1=C[N]c2cc(Cc3ccccc3)ccc21 + [H],85.3
aminomethyl,CSc1c[nH]c2cc(CN)ccc12,CSC1=C[N]c2cc(CN)ccc21 + [H],85.4
H,CSc1c[nH]c2ccccc12,CSC1=C[N]c2ccccc21 + [H],85.5
methoxycarbonyl,COC(=O)c1ccc2c(SC)c[nH]c2c1,COC(=O)c1ccc2c(c1)[N]C=C2SC + [H],86.2
trifluoromethyl,CSc1c[nH]c2cc(C(F)(F)F)ccc12,CSC1=C[N]c2cc(C(F)(F)F)ccc21 + [H],86.4
nitro,CSc1c[nH]c2cc([N+](=O)[O-])ccc12,CSC1=C[N]c2cc([N+](=O)[O-])ccc21 + [H],86.6

substituent,molecule,product,bond dissociation enthalpy (kcal/mol)
tert-butyl,CC(C)(C)CC(=O)CO,CC(C)(C)C[C]=O + [CH2]O,81.7
isopropenyl,C=C(C)CC(=O)CO,C=C(C)C[C]=O + [CH2]O,82.2
methoxy,COCC(=O)CO,COC[C]=O + [CH2]O,82.5
silyl,O=C(CO)C[SiH3],O=[C]C[SiH3] + [CH2]O,82.5
propargyl,C#CCCC(=O)CO,C#CCC[C]=O + [CH2]O,82.6
carboxy,O=C(O)CC(=O)CO,O=[C]CC(=O)O + [CH2]O,83.0
hydroxy,O=C(CO)CO,O=[C]CO + [CH2]O,83.8
methylsulfinyl,CS(=O)CC(=O)CO,CS(=O)C[C]=O + [CH2]O,85.8

substituent,molecule,product,bond dissociation enthalpy (kcal/mol)
propargyl,C#CCC(c1ccccc1)c1ccc(C)cc1,C#CCC(c1[c]cccc1)c1ccc(C)cc1 + [H],111.6
ethyl,CCC(c1ccccc1)c1ccc(C)cc1,CCC(c1[c]cccc1)c1ccc(C)cc1 + [H],111.6
acetyl,CC(=O)C(c1ccccc1)c1ccc(C)cc1,CC(=O)C(c1[c]cccc1)c1ccc(C)cc1 + [H],112.3
H,Cc1ccc(Cc2ccccc2)cc1,Cc1ccc(Cc2[c]cccc2)cc1 + [H],112.5
formyl,Cc1ccc(C(C=O)c2ccccc2)cc1,Cc1ccc(C(C=O)c2[c]cccc2)cc1 + [H],112.7
carbamoyl,Cc1ccc(C(C(N)=O)c2ccccc2)cc1,Cc1ccc(C(C(N)=O)c2[c]cccc2)cc1 + [H],112.9